Acidities of C#CCCCC(C)=O (calculated, isolated molecules, 298.15 K, from a machine-learned potential, ±1.9 kJ/mol)

{"ion_formed": "C#CCC[CH-]C(C)=O", "atom": "C", "deprotonation_enthalpy_kj_per_mol": 1521.4}
{"ion_formed": "C#CCCCC([CH2-])=O", "atom": "C", "deprotonation_enthalpy_kj_per_mol": 1523.7}
{"ion_formed": "[C-]#CCCCC(C)=O", "atom": "C", "deprotonation_enthalpy_kj_per_mol": 1565.6}